Computed reaction thermochemistry (gas phase, 298.15 K, ±0.6 kcal/mol)

| reaction | ΔH (kcal/mol) |
| --- | --- |
| O=Cc1cscc1O + hydrogen ([H][H]) = OCc1cscc1O | -11.8 |
| ClC1CNCc2oncc21 + hydrogen chloride (Cl) = c1noc2c1CCNC2 + chlorine (ClCl) | 30.9 |
| ethane (CC) + CCCC(N)CS = CC(C)CC(N)CS + methane (C) | -4.1 |
| CN1CCOC(S(C)=O)C1 + water (O) = CSC1CN(C)CCO1 + hydrogen peroxide (OO) | 47.5 |
| CC(Cl)Oc1ncc[nH]1 + hydrogen chloride (Cl) = CCOc1ncc[nH]1 + chlorine (ClCl) | 31.4 |
| CCC(Cl)N=CCC1CC1 + hydrogen chloride (Cl) = CCCN=CCC1CC1 + chlorine (ClCl) | 33.6 |